Isomers of C5H9NO3S, calculated (gas phase, 298.15 K, machine-learned potential, ±0.5 kcal/mol)

{"isomer": "CS(=O)(=O)/C=N/C[C@H]1CO1", "relative_enthalpy_kcal_per_mol": 46.3}
{"isomer": "COCCC(=O)O/N=C\\S", "relative_enthalpy_kcal_per_mol": 36.2}
{"isomer": "C[C@H]1NC(=O)[C@@H]1S(C)(=O)=O", "relative_enthalpy_kcal_per_mol": 0.0}